Calculated geometry (isolated molecules, Å, at the energy minimum)

COC(=O)[C@]1(C)[C@H](NOCCc2csnn2)N1/C=C\F, C11H15FN4O3S:

Rotational constants (GHz): 0.472, 0.201, 0.185

35
C11H15FN4O3S
C -2.527 0.841 2.339
O -1.153 0.983 1.957
C -0.971 1.239 0.660
O -1.874 1.393 -0.126
C 0.470 1.275 0.248
C 0.729 2.002 -1.043
C 1.330 0.084 0.569
N 0.864 -1.050 1.313
O -0.238 -1.601 0.580
C 0.101 -2.896 0.102
C -0.974 -3.269 -0.901
C -0.924 -2.405 -2.121
C -1.426 -1.138 -2.275
S -1.037 -0.608 -3.825
N -0.235 -2.034 -4.215
N -0.264 -2.863 -3.230
N 1.468 1.293 1.329
C 2.631 2.071 1.223
C 2.637 3.400 1.204
F 1.490 4.100 1.209
H -2.977 0.008 1.804
H -3.075 1.752 2.115
H -2.512 0.652 3.406
H 1.768 1.883 -1.343
H 0.517 3.064 -0.939
H 0.088 1.596 -1.821
H 2.083 -0.149 -0.177
H 0.430 -0.683 2.155
H 1.083 -2.870 -0.375
H 0.132 -3.605 0.932
H -0.830 -4.305 -1.206
H -1.949 -3.190 -0.421
H -1.955 -0.532 -1.558
H 3.577 1.550 1.245
H 3.523 4.011 1.187

COC(=O)[C@]1(C)C[C@H](OC(F)(F)F)CN1, C8H12F3NO3:

Rotational constants (GHz): 0.891, 0.471, 0.385

27
C8H12F3NO3
C 2.302 0.924 1.909
O 1.206 0.081 1.530
C 0.103 0.739 1.157
O -0.003 1.939 1.180
C -1.029 -0.210 0.745
C -1.590 -0.859 2.002
C -0.559 -1.214 -0.306
C -0.514 -0.378 -1.577
O 0.765 0.305 -1.680
C 1.696 -0.311 -2.410
F 1.351 -0.417 -3.700
F 2.815 0.390 -2.339
F 1.957 -1.558 -1.991
C -1.579 0.704 -1.363
N -2.065 0.504 0.012
H 2.599 1.544 1.067
H 3.103 0.250 2.191
H 2.020 1.560 2.743
H -0.822 -1.430 2.520
H -1.975 -0.099 2.682
H -2.410 -1.518 1.723
H 0.390 -1.684 -0.074
H -1.330 -1.979 -0.408
H -0.668 -0.952 -2.487
H -1.113 1.679 -1.513
H -2.400 0.595 -2.069
H -2.250 1.395 0.454

COC(=O)[C@]1(C)C[C@@H](OC(F)(F)F)CN1, C8H12F3NO3:

Rotational constants (GHz): 1.248, 0.292, 0.280

27
C8H12F3NO3
C -2.680 0.131 2.568
O -2.069 0.251 1.276
C -0.865 0.838 1.284
O -0.314 1.209 2.290
C -0.296 1.043 -0.126
C -1.009 2.246 -0.730
C -0.398 -0.216 -0.991
C 0.873 -1.009 -0.677
O 1.512 -1.323 -1.936
C 2.218 -2.456 -1.946
F 3.150 -2.500 -0.983
F 2.823 -2.566 -3.114
F 1.451 -3.542 -1.771
C 1.722 -0.067 0.180
N 1.143 1.251 -0.077
H -2.041 -0.441 3.235
H -3.620 -0.383 2.399
H -2.850 1.116 2.994
H -2.077 2.057 -0.823
H -0.588 2.444 -1.713
H -0.865 3.127 -0.105
H -1.309 -0.781 -0.821
H -0.356 0.081 -2.037
H 0.664 -1.945 -0.163
H 2.770 -0.101 -0.103
H 1.631 -0.366 1.231
H 1.382 1.903 0.660

COC(=O)[C@]1(C)CC[C@H]2NCSC[C@H]21, C10H17NO2S:

Rotational constants (GHz): 1.079, 0.409, 0.398

31
C10H17NO2S
C 2.284 -3.123 -0.233
O 1.397 -2.163 0.353
C 0.348 -1.831 -0.420
O 0.174 -2.297 -1.518
C -0.560 -0.824 0.277
C -1.131 -1.490 1.527
C -1.649 -0.360 -0.707
C -1.042 0.815 -1.496
C 0.352 1.051 -0.888
N 0.827 2.422 -1.036
C 0.220 3.383 -0.154
S 0.378 3.001 1.623
C -0.455 1.400 1.511
C 0.255 0.465 0.538
H 1.759 -4.056 -0.419
H 2.680 -2.747 -1.172
H 3.078 -3.266 0.491
H -0.346 -1.743 2.237
H -1.846 -0.828 2.014
H -1.659 -2.405 1.258
H -1.961 -1.179 -1.350
H -2.518 -0.035 -0.135
H -1.654 1.711 -1.397
H -0.959 0.602 -2.559
H 1.065 0.433 -1.439
H 1.830 2.443 -0.904
H 0.682 4.356 -0.301
H -0.842 3.471 -0.380
H -1.494 1.572 1.221
H -0.457 0.982 2.517
H 1.243 0.241 0.941

COC(=O)[C@]1(C)CC[C@H]2NCSC[C@@H]21, C10H17NO2S:

Rotational constants (GHz): 0.892, 0.492, 0.400

31
C10H17NO2S
C 0.200 0.673 -3.671
O 0.827 0.215 -2.467
C 0.009 -0.452 -1.636
O -1.149 -0.668 -1.899
C 0.687 -0.822 -0.329
C 2.196 -0.962 -0.488
C 0.029 -2.104 0.262
C -0.687 -1.688 1.557
C -0.969 -0.213 1.342
N -1.390 0.510 2.530
C -1.590 1.911 2.253
S -0.125 2.813 1.623
C 0.239 1.715 0.225
C 0.335 0.280 0.711
H 0.979 1.176 -4.231
H -0.199 -0.168 -4.232
H -0.610 1.359 -3.436
H 2.448 -1.710 -1.239
H 2.658 -0.021 -0.782
H 2.625 -1.276 0.464
H -0.692 -2.503 -0.448
H 0.785 -2.867 0.439
H -0.024 -1.798 2.420
H -1.586 -2.268 1.751
H -1.768 -0.108 0.600
H -0.689 0.404 3.255
H -1.883 2.437 3.158
H -2.390 2.008 1.519
H 1.173 2.069 -0.210
H -0.548 1.821 -0.525
H 1.110 0.238 1.485

COC(=O)[C@]1(C)CC[C@@H]2NCSC[C@H]21, C10H17NO2S:

Rotational constants (GHz): 0.947, 0.462, 0.366

31
C10H17NO2S
C 2.658 0.665 2.787
O 1.673 0.847 1.764
C 0.524 0.174 1.968
O 0.342 -0.521 2.934
C -0.445 0.395 0.822
C -0.728 1.893 0.683
C -1.763 -0.400 1.041
C -1.868 -1.410 -0.110
C -1.066 -0.754 -1.217
N -0.781 -1.604 -2.358
C 0.025 -0.920 -3.342
S 1.651 -0.322 -2.756
C 1.043 0.643 -1.344
C 0.163 -0.228 -0.468
H 2.912 -0.387 2.885
H 2.285 1.030 3.740
H 3.520 1.240 2.468
H -1.399 2.072 -0.157
H -1.220 2.263 1.584
H 0.184 2.466 0.530
H -1.766 -0.879 2.016
H -2.604 0.293 1.007
H -1.389 -2.354 0.163
H -2.894 -1.626 -0.398
H -1.626 0.108 -1.601
H -0.296 -2.438 -2.043
H -0.539 -0.063 -3.712
H 0.240 -1.580 -4.179
H 0.492 1.507 -1.719
H 1.922 1.001 -0.811
H 0.750 -1.107 -0.175